**Calculated conformers (gas phase, atoms numbered as in the SMILES, hydrogens last, ±0.004 eV)**

NC(=O)CCCc1cccs1

{"conformer": "1", "shape": "H12-N1-C2-O3 -4°; N1-C2-C4-C5 -149°; C2-C4-C5-C6 62°; C4-C5-C6-C7 55°; C5-C6-C7-C8 -112°", "energy_above_the_lowest_ev": 0.000}
{"conformer": "2", "shape": "H12-N1-C2-O3 13°; N1-C2-C4-C5 131°; C2-C4-C5-C6 -87°; C4-C5-C6-C7 54°; C5-C6-C7-C8 60°", "energy_above_the_lowest_ev": 0.038}
{"conformer": "3", "shape": "H12-N1-C2-O3 172°; N1-C2-C4-C5 -93°; C2-C4-C5-C6 -64°; C4-C5-C6-C7 -62°; C5-C6-C7-C8 97°", "energy_above_the_lowest_ev": 0.043}
{"conformer": "4", "shape": "H12-N1-C2-O3 -169°; N1-C2-C4-C5 -170°; C2-C4-C5-C6 -179°; C4-C5-C6-C7 -60°; C5-C6-C7-C8 119°", "energy_above_the_lowest_ev": 0.057}
{"conformer": "5", "shape": "H12-N1-C2-O3 -173°; N1-C2-C4-C5 156°; C2-C4-C5-C6 -67°; C4-C5-C6-C7 178°; C5-C6-C7-C8 -92°", "energy_above_the_lowest_ev": 0.059}

NCCCC(=O)O

{"conformer": "1", "shape": "H8-N1-C2-C3 -180°; N1-C2-C3-C4 -51°; C2-C3-C4-C5 81°; C3-C4-C5-O6 26°; C4-C5-O7-H16 -177°", "energy_above_the_lowest_ev": 0.000}
{"conformer": "2", "shape": "H8-N1-C2-C3 -177°; N1-C2-C3-C4 -45°; C2-C3-C4-C5 -52°; C3-C4-C5-O6 -103°; C4-C5-O7-H16 -7°; hydrogen bond O7-H···N1 1.87 Å", "energy_above_the_lowest_ev": 0.009}
{"conformer": "3", "shape": "H8-N1-C2-C3 174°; N1-C2-C3-C4 -64°; C2-C3-C4-C5 176°; C3-C4-C5-O6 -4°; C4-C5-O7-H16 180°", "energy_above_the_lowest_ev": 0.025}
{"conformer": "4", "shape": "H8-N1-C2-C3 -56°; N1-C2-C3-C4 -180°; C2-C3-C4-C5 71°; C3-C4-C5-O6 14°; C4-C5-O7-H16 -179°", "energy_above_the_lowest_ev": 0.044}
{"conformer": "5", "shape": "H8-N1-C2-C3 166°; N1-C2-C3-C4 61°; C2-C3-C4-C5 68°; C3-C4-C5-O6 16°; C4-C5-O7-H16 -178°", "energy_above_the_lowest_ev": 0.056}

NCCCCC(N)=O

{"conformer": "1", "shape": "H9-N1-C2-C3 -171°; N1-C2-C3-C4 93°; C2-C3-C4-C5 -60°; C3-C4-C5-C6 -68°; C4-C5-C6-N7 105°; hydrogen bond N7-H···N1 2.14 Å", "energy_above_the_lowest_ev": 0.000}
{"conformer": "2", "shape": "H9-N1-C2-C3 67°; N1-C2-C3-C4 -62°; C2-C3-C4-C5 -63°; C3-C4-C5-C6 82°; C4-C5-C6-N7 -150°; hydrogen bond N1-H···O8 2.20 Å", "energy_above_the_lowest_ev": 0.030}
{"conformer": "3", "shape": "H9-N1-C2-C3 -63°; N1-C2-C3-C4 -180°; C2-C3-C4-C5 -178°; C3-C4-C5-C6 68°; C4-C5-C6-N7 -151°", "energy_above_the_lowest_ev": 0.061}
{"conformer": "4", "shape": "H9-N1-C2-C3 57°; N1-C2-C3-C4 179°; C2-C3-C4-C5 -178°; C3-C4-C5-C6 68°; C4-C5-C6-N7 -151°", "energy_above_the_lowest_ev": 0.066}
{"conformer": "5", "shape": "H9-N1-C2-C3 54°; N1-C2-C3-C4 66°; C2-C3-C4-C5 -175°; C3-C4-C5-C6 68°; C4-C5-C6-N7 -151°", "energy_above_the_lowest_ev": 0.066}

NCCCCC1CC1

{"conformer": "1", "shape": "H9-N1-C2-C3 58°; N1-C2-C3-C4 -180°; C2-C3-C4-C5 179°; C3-C4-C5-C6 -179°; C4-C5-C6-C7 -154°", "energy_above_the_lowest_ev": 0.000}
{"conformer": "2", "shape": "H9-N1-C2-C3 -179°; N1-C2-C3-C4 178°; C2-C3-C4-C5 180°; C3-C4-C5-C6 180°; C4-C5-C6-C7 83°", "energy_above_the_lowest_ev": 0.003}
{"conformer": "3", "shape": "H9-N1-C2-C3 -174°; N1-C2-C3-C4 -65°; C2-C3-C4-C5 -177°; C3-C4-C5-C6 -180°; C4-C5-C6-C7 -154°", "energy_above_the_lowest_ev": 0.005}
{"conformer": "4", "shape": "H9-N1-C2-C3 57°; N1-C2-C3-C4 64°; C2-C3-C4-C5 177°; C3-C4-C5-C6 -180°; C4-C5-C6-C7 -154°", "energy_above_the_lowest_ev": 0.009}
{"conformer": "5", "shape": "H9-N1-C2-C3 59°; N1-C2-C3-C4 179°; C2-C3-C4-C5 -177°; C3-C4-C5-C6 -65°; C4-C5-C6-C7 -80°", "energy_above_the_lowest_ev": 0.015}